**Conformers, calculated (isolated molecules, atoms numbered as in the SMILES, hydrogens last, ±0.1 kcal/mol)**

**O/N=C/[C@@H]1[C@H](S[C@@]2(Cl)CCCCS2)CN[C@]2(NO)CCCCC[C@@H]12**

| conformer | shape | ΔE (kcal/mol) |
| --- | --- | --- |
| 1 | H25-O1-N2-C3 -180°; N2-C3-C4-C5 -113°; C4-C5-S6-C7 122°; C5-S6-C7-Cl8 58°; N15-C16-N17-O18 75°; C3 on C4 equatorial; S6 on C5 axial; N17 on C16 axial; C19 on C16 equatorial; C23 on C24 equatorial; S6 on C7 equatorial; Cl8 on C7 axial | 0.00 |
| 2 | H25-O1-N2-C3 -179°; N2-C3-C4-C5 115°; C4-C5-S6-C7 110°; C5-S6-C7-Cl8 60°; N15-C16-N17-O18 -51°; hydrogen bond O18-H···N15 2.04 Å | 0.65 |
| 3 | H25-O1-N2-C3 -179°; N2-C3-C4-C5 115°; C4-C5-S6-C7 162°; C5-S6-C7-Cl8 78°; N15-C16-N17-O18 -52°; hydrogen bond O18-H···N15 2.05 Å | 2.08 |
| 4 | H25-O1-N2-C3 -179°; N2-C3-C4-C5 -129°; C4-C5-S6-C7 96°; C5-S6-C7-Cl8 -175°; N15-C16-N17-O18 -66° | 2.98 |
| 5 | H25-O1-N2-C3 178°; N2-C3-C4-C5 -108°; C4-C5-S6-C7 112°; C5-S6-C7-Cl8 -179°; N15-C16-N17-O18 -58° | 3.90 |

**O/N=C/[C@@H]1[C@H]2CCC[C@@H]12**

| conformer | shape | ΔE (kcal/mol) |
| --- | --- | --- |
| 1 | H10-O1-N2-C3 180°; N2-C3-C4-C5 -146° | 0.00 |
| 2 | H10-O1-N2-C3 -179°; N2-C3-C4-C5 64° | 0.78 |
| 3 | H10-O1-N2-C3 -180°; N2-C3-C4-C5 -145° | 3.53 |
| 4 | H10-O1-N2-C3 -179°; N2-C3-C4-C5 60° | 4.17 |

**O/N=C/[C@H]1[C@H]2CCC[C@@H]12**

| conformer | shape | ΔE (kcal/mol) |
| --- | --- | --- |
| 1 | H10-O1-N2-C3 -180°; N2-C3-C4-C5 145° | 0.00 |
| 2 | H10-O1-N2-C3 -180°; N2-C3-C4-C5 -128° | 0.28 |

**O/N=C/[C@@H]1[C@H]2CNCN[C@H]12**

| conformer | shape | ΔE (kcal/mol) |
| --- | --- | --- |
| 1 | H11-O1-N2-C3 180°; N2-C3-C4-C5 -148° | 0.00 |
| 2 | H11-O1-N2-C3 178°; N2-C3-C4-C5 -10° | 0.21 |

**O/N=C/[C@@H]1C[C@@](Br)(Nc2cc[nH]n2)c2c1ccc1ccoc21**

| conformer | shape | ΔE (kcal/mol) |
| --- | --- | --- |
| 1 | H23-O1-N2-C3 -179°; N2-C3-C4-C5 -126°; C5-C6-N8-C9 -58°; C6-N8-C9-C10 -160° | 0.00 |
| 2 | H23-O1-N2-C3 -180°; N2-C3-C4-C5 -125°; C5-C6-N8-C9 -59°; C6-N8-C9-C10 18° | 0.24 |
| 3 | H23-O1-N2-C3 176°; N2-C3-C4-C5 135°; C5-C6-N8-C9 -60°; C6-N8-C9-C10 -158° | 2.17 |
| 4 | H23-O1-N2-C3 -180°; N2-C3-C4-C5 -123°; C5-C6-N8-C9 -64°; C6-N8-C9-C10 8° | 2.53 |
| 5 | H23-O1-N2-C3 176°; N2-C3-C4-C5 133°; C5-C6-N8-C9 -61°; C6-N8-C9-C10 19° | 2.71 |

**O/N=C\[C@@H]1C[C@](Br)(Nc2cc[nH]n2)c2c1ccc1ccoc21**

| conformer | shape | ΔE (kcal/mol) |
| --- | --- | --- |
| 1 | H23-O1-N2-C3 177°; N2-C3-C4-C5 -153°; C5-C6-N8-C9 59°; C6-N8-C9-C10 157° | 0.00 |
| 2 | H23-O1-N2-C3 177°; N2-C3-C4-C5 -153°; C5-C6-N8-C9 61°; C6-N8-C9-C10 -44° | 0.45 |
| 3 | H23-O1-N2-C3 -178°; N2-C3-C4-C5 -79°; C5-C6-N8-C9 61°; C6-N8-C9-C10 -29° | 0.53 |
| 4 | H23-O1-N2-C3 179°; N2-C3-C4-C5 66°; C5-C6-N8-C9 59°; C6-N8-C9-C10 -16° | 2.18 |